Computed positions (Å), molecules relaxed and distorted. Atoms in the order of the SMILES, hydrogens last

# C=CC/C=C\O[C@@H](C#N)C=C

2.029 eV higher:
22
positions
C -3.614 -0.039 0.239
C -2.947 0.651 1.066
C -1.623 1.399 0.898
C -1.210 1.384 -0.548
C 0.011 0.850 -0.865
O 0.776 0.133 -0.043
C 1.551 -0.681 -0.667
C 2.633 -0.007 -1.558
N 3.409 0.428 -2.187
C 2.263 -1.620 0.408
C 3.570 -1.704 0.524
H -4.564 -0.481 0.437
H -3.239 -0.183 -0.829
H -3.433 0.804 2.184
H -1.852 2.496 1.344
H -0.986 0.951 1.592
H -1.742 1.976 -1.236
H 0.218 0.920 -1.955
H 0.967 -1.389 -1.293
H 1.546 -2.096 1.073
H 4.249 -1.247 -0.108
H 3.918 -2.429 1.324

Relaxed:
22
positions
C -3.611 -0.033 0.236
C -2.974 0.689 1.156
C -1.668 1.407 0.955
C -1.195 1.430 -0.462
C -0.081 0.851 -0.901
O 0.770 0.191 -0.045
C 1.608 -0.760 -0.677
C 2.602 -0.091 -1.543
N 3.372 0.434 -2.227
C 2.251 -1.586 0.396
C 3.562 -1.755 0.540
H -4.546 -0.523 0.463
H -3.213 -0.154 -0.762
H -3.408 0.778 2.147
H -1.782 2.434 1.313
H -0.907 0.950 1.590
H -1.788 1.956 -1.197
H 0.241 0.907 -1.934
H 1.000 -1.405 -1.320
H 1.543 -2.056 1.065
H 4.273 -1.282 -0.123
H 3.949 -2.380 1.330

# O=C(O)N(B(O)O)C(=O)O

4.732 eV higher:
14
positions
O 0.346 -0.685 -2.528
C -0.040 0.156 -1.453
O -0.751 1.112 -1.696
N 0.209 -0.265 -0.260
B -0.475 0.648 1.111
O -1.089 1.870 0.624
O -0.199 0.215 2.267
C 0.937 -1.242 0.225
O 0.964 -1.586 1.392
O 1.433 -2.097 -0.715
H -0.974 1.705 -1.045
H -1.420 2.271 1.275
H 0.227 -0.480 2.266
H 1.167 -1.721 -1.659

Relaxed:
14
positions
O 0.423 -0.578 -2.394
C -0.030 0.121 -1.509
O -0.690 1.211 -1.823
N 0.120 -0.187 -0.136
B -0.424 0.652 0.964
O -1.100 1.788 0.594
O -0.293 0.362 2.258
C 0.833 -1.378 0.246
O 0.966 -1.667 1.414
O 1.322 -2.120 -0.706
H -1.001 1.689 -1.031
H -1.424 2.278 1.352
H 0.208 -0.472 2.348
H 1.093 -1.700 -1.581

# N[C@@H](CCl)[N+](=O)[O-]

1.851 eV higher:
12
positions
N 1.230 0.709 -0.534
C 0.261 -0.285 -0.305
C 0.111 -0.632 1.161
Cl -0.344 0.802 2.112
N -1.153 0.081 -0.833
O -1.307 1.170 -1.348
O -2.265 -1.038 -0.666
H 1.017 1.551 -0.017
H 1.306 0.943 -1.512
H 0.489 -1.195 -0.857
H -0.665 -1.376 1.300
H 1.064 -0.988 1.538

Relaxed:
12
positions
N 1.230 0.709 -0.534
C 0.261 -0.285 -0.305
C 0.111 -0.632 1.161
Cl -0.344 0.802 2.112
N -1.153 0.081 -0.833
O -1.307 1.170 -1.348
O -2.008 -0.781 -0.704
H 1.017 1.551 -0.017
H 1.306 0.943 -1.512
H 0.489 -1.195 -0.857
H -0.665 -1.376 1.300
H 1.064 -0.988 1.538

# O=C(O)CO[SiH2]C(F)(F)F

0.219 eV higher:
15
positions
O 1.527 -0.901 -0.911
C 2.010 0.059 -0.421
O 3.300 0.390 -0.503
C 1.200 1.043 0.389
O -0.102 0.662 0.440
Si -0.879 -0.623 -0.145
C -2.662 -0.283 0.467
F -3.542 -1.252 0.049
F -3.171 0.885 0.018
F -2.761 -0.226 1.784
H 3.710 -0.346 -1.061
H 1.352 2.025 -0.039
H 1.638 1.107 1.377
H -0.599 -1.934 0.400
H -1.040 -0.634 -1.685

Relaxed:
15
positions
O 1.507 -0.917 -0.938
C 2.012 0.055 -0.433
O 3.302 0.366 -0.528
C 1.217 1.040 0.379
O -0.121 0.672 0.440
Si -0.894 -0.629 -0.196
C -2.669 -0.263 0.449
F -3.524 -1.226 0.038
F -3.171 0.906 0.004
F -2.753 -0.228 1.794
H 3.729 -0.318 -1.060
H 1.322 2.028 -0.074
H 1.648 1.089 1.381
H -0.564 -1.929 0.398
H -1.041 -0.643 -1.655